Computed conformers (gas phase, atoms numbered as in the SMILES, hydrogens last, ±0.004 eV)

FC(F)(F)O[C@@H]1CCC[C@H](S)CC[C@@H]1Nc1cc[nH]c1

| conformer | shape | energy above the lowest (eV) |
| --- | --- | --- |
| 1 | F1-C2-O5-C6 175°; C2-O5-C6-C7 -100°; C9-C10-S11-H29 -69°; C13-C14-N15-C16 64°; C14-N15-C16-C17 -156° | 0.000 |
| 2 | F1-C2-O5-C6 61°; C2-O5-C6-C7 -119°; C9-C10-S11-H29 -68°; C13-C14-N15-C16 69°; C14-N15-C16-C17 -178° | 0.006 |
| 3 | F1-C2-O5-C6 177°; C2-O5-C6-C7 -95°; C9-C10-S11-H29 -65°; C13-C14-N15-C16 170°; C14-N15-C16-C17 158° | 0.006 |
| 4 | F1-C2-O5-C6 -66°; C2-O5-C6-C7 -104°; C9-C10-S11-H29 55°; C13-C14-N15-C16 166°; C14-N15-C16-C17 161° | 0.010 |
| 5 | F1-C2-O5-C6 -79°; C2-O5-C6-C7 -164°; C9-C10-S11-H29 50°; C13-C14-N15-C16 72°; C14-N15-C16-C17 178° | 0.043 |

O=C(c1cc2cnnnc2cn1)[C@@H]1CCCc2ccnnc21

| conformer | shape | energy above the lowest (eV) |
| --- | --- | --- |
| 1 | O1-C2-C3-C4 -18°; O1-C2-C13-C14 -96° | 0.000 |
| 2 | O1-C2-C3-C4 15°; O1-C2-C13-C14 35° | 0.028 |
| 3 | O1-C2-C3-C4 8°; O1-C2-C13-C14 91° | 0.044 |

C=C(C)COC(=O)OCc1ccc(N)cc1

| conformer | shape | energy above the lowest (eV) |
| --- | --- | --- |
| 1 | C1-C2-C4-O5 126°; C2-C4-O5-C6 179°; C4-O5-C6-O7 0°; O5-C6-O8-C9 -175°; C6-O8-C9-C10 82° | 0.000 |
| 2 | C1-C2-C4-O5 5°; C2-C4-O5-C6 88°; C4-O5-C6-O7 5°; O5-C6-O8-C9 -175°; C6-O8-C9-C10 82° | 0.003 |
| 3 | C1-C2-C4-O5 -1°; C2-C4-O5-C6 180°; C4-O5-C6-O7 0°; O5-C6-O8-C9 -176°; C6-O8-C9-C10 83° | 0.007 |
| 4 | C1-C2-C4-O5 -124°; C2-C4-O5-C6 -100°; C4-O5-C6-O7 -1°; O5-C6-O8-C9 176°; C6-O8-C9-C10 -83° | 0.008 |
| 5 | C1-C2-C4-O5 0°; C2-C4-O5-C6 -179°; C4-O5-C6-O7 0°; O5-C6-O8-C9 -179°; C6-O8-C9-C10 179° | 0.047 |

CC#CCN(C)/C=C\CC

| conformer | shape | energy above the lowest (eV) |
| --- | --- | --- |
| 1 | C3-C4-N5-C6 -62°; C4-N5-C7-C8 68°; C7-C8-C9-C10 140° | 0.000 |
| 2 | C3-C4-N5-C6 -63°; C4-N5-C7-C8 66°; C7-C8-C9-C10 143° | 0.001 |
| 3 | C3-C4-N5-C6 70°; C4-N5-C7-C8 -9°; C7-C8-C9-C10 121° | 0.009 |
| 4 | C3-C4-N5-C6 66°; C4-N5-C7-C8 149°; C7-C8-C9-C10 94° | 0.020 |
| 5 | C3-C4-N5-C6 66°; C4-N5-C7-C8 148°; C7-C8-C9-C10 -146° | 0.033 |

N#Cc1ccc(-c2cccc(CC(N)=O)c2)cc1

| conformer | shape | energy above the lowest (eV) |
| --- | --- | --- |
| 1 | C5-C6-C7-C8 37°; C10-C11-C12-C13 90°; C11-C12-C13-N14 -1°; C12-C13-N14-H26 -4° | 0.000 |
| 2 | C5-C6-C7-C8 -141°; C10-C11-C12-C13 96°; C11-C12-C13-N14 -19°; C12-C13-N14-H26 5° | 0.000 |
| 3 | C5-C6-C7-C8 142°; C10-C11-C12-C13 90°; C11-C12-C13-N14 -5°; C12-C13-N14-H26 3° | 0.001 |
| 4 | C5-C6-C7-C8 39°; C10-C11-C12-C13 -90°; C11-C12-C13-N14 -1°; C12-C13-N14-H26 -1° | 0.001 |
| 5 | C5-C6-C7-C8 -37°; C10-C11-C12-C13 -115°; C11-C12-C13-N14 102°; C12-C13-N14-H26 -172° | 0.014 |

O=COCCCc1ccccc1

| conformer | shape | energy above the lowest (eV) |
| --- | --- | --- |
| 1 | O1-C2-O3-C4 0°; C2-O3-C4-C5 -177°; O3-C4-C5-C6 -62°; C4-C5-C6-C7 -61°; C5-C6-C7-C8 101° | 0.000 |
| 2 | O1-C2-O3-C4 0°; C2-O3-C4-C5 -82°; O3-C4-C5-C6 -59°; C4-C5-C6-C7 -62°; C5-C6-C7-C8 -77° | 0.003 |
| 3 | O1-C2-O3-C4 0°; C2-O3-C4-C5 176°; O3-C4-C5-C6 -64°; C4-C5-C6-C7 -178°; C5-C6-C7-C8 86° | 0.024 |
| 4 | O1-C2-O3-C4 0°; C2-O3-C4-C5 -83°; O3-C4-C5-C6 -180°; C4-C5-C6-C7 61°; C5-C6-C7-C8 72° | 0.026 |
| 5 | O1-C2-O3-C4 0°; C2-O3-C4-C5 177°; O3-C4-C5-C6 -180°; C4-C5-C6-C7 -64°; C5-C6-C7-C8 104° | 0.032 |